## Conformers (calculated, isolated molecules, atoms numbered as in the SMILES, hydrogens last, from a machine-learned potential, ±0.1 kcal/mol)

### C=C(Cl)c1c(NN)ccc(F)c1OCC

conformer: shape, energy above the lowest (kcal/mol)
- 1: C1-C2-C4-C5 -64°; C4-C5-N6-N7 -155°; C5-N6-N7-H19 34°; C10-C12-O13-C14 -64°; C12-O13-C14-C15 -171°, 0.00
- 2: C1-C2-C4-C5 -75°; C4-C5-N6-N7 160°; C5-N6-N7-H19 -36°; C10-C12-O13-C14 -66°; C12-O13-C14-C15 -169°, 0.42
- 3: C1-C2-C4-C5 -115°; C4-C5-N6-N7 -161°; C5-N6-N7-H19 -149°; C10-C12-O13-C14 -77°; C12-O13-C14-C15 -180°, 0.78
- 4: C1-C2-C4-C5 -104°; C4-C5-N6-N7 -158°; C5-N6-N7-H19 -83°; C10-C12-O13-C14 -47°; C12-O13-C14-C15 -151°, 0.88
- 5: C1-C2-C4-C5 -80°; C4-C5-N6-N7 160°; C5-N6-N7-H19 -36°; C10-C12-O13-C14 97°; C12-O13-C14-C15 -72°, 2.47

### O=C(COC(F)(F)F)Cc1ccccc1

- 1: O1-C2-C3-O4 154°; C2-C3-O4-C5 169°; C3-O4-C5-F6 180°; O1-C2-C9-C10 109°; C2-C9-C10-C11 109°, 0.00
- 2: O1-C2-C3-O4 -156°; C2-C3-O4-C5 88°; C3-O4-C5-F6 -174°; O1-C2-C9-C10 -107°; C2-C9-C10-C11 -106°, 0.28
- 3: O1-C2-C3-O4 3°; C2-C3-O4-C5 -97°; C3-O4-C5-F6 -67°; O1-C2-C9-C10 121°; C2-C9-C10-C11 -63°, 1.90
- 4: O1-C2-C3-O4 -8°; C2-C3-O4-C5 -93°; C3-O4-C5-F6 -67°; O1-C2-C9-C10 -127°; C2-C9-C10-C11 -110°, 1.98

### CO[C@](N)(C#N)CC1CC1

- 1: C1-O2-C3-N4 60°; O2-C3-N4-H14 -63°; O2-C3-C7-C8 -64°; C3-C7-C8-C9 -158°, 0.00
- 2: C1-O2-C3-N4 61°; O2-C3-N4-H14 79°; O2-C3-C7-C8 59°; C3-C7-C8-C9 88°, 1.12
- 3: C1-O2-C3-N4 61°; O2-C3-N4-H14 -165°; O2-C3-C7-C8 -178°; C3-C7-C8-C9 -154°, 1.19
- 4: C1-O2-C3-N4 60°; O2-C3-N4-H14 -66°; O2-C3-C7-C8 171°; C3-C7-C8-C9 88°, 1.24
- 5: C1-O2-C3-N4 -65°; O2-C3-N4-H14 173°; O2-C3-C7-C8 173°; C3-C7-C8-C9 89°, 1.77

### C#C[C@H](O)Cc1ncc2scnc2n1

- 1: C2-C3-O4-H17 -71°; C2-C3-C5-C6 57°; C3-C5-C6-N7 -140°; hydrogen bond O4-H···N14 2.04 Å, 0.00
- 2: C2-C3-O4-H17 -74°; C2-C3-C5-C6 55°; C3-C5-C6-N7 46°; hydrogen bond O4-H···N7 2.02 Å, 0.12
- 3: C2-C3-O4-H17 174°; C2-C3-C5-C6 -173°; C3-C5-C6-N7 166°; hydrogen bond O4-H···N14 2.08 Å, 0.67
- 4: C2-C3-O4-H17 -176°; C2-C3-C5-C6 -170°; C3-C5-C6-N7 -34°; hydrogen bond O4-H···N7 2.01 Å, 1.24

### COC(=O)Cc1c(C#N)oc(NN)c1C(F)(F)F

- 1: C1-O2-C3-O4 0°; O2-C3-C5-C6 -168°; C3-C5-C6-C7 -98°; O10-C11-N12-N13 26°; C11-N12-N13-H25 37°, 0.00
- 2: C1-O2-C3-O4 1°; O2-C3-C5-C6 29°; C3-C5-C6-C7 -105°; O10-C11-N12-N13 24°; C11-N12-N13-H25 38°, 0.56
- 3: C1-O2-C3-O4 -2°; O2-C3-C5-C6 -13°; C3-C5-C6-C7 122°; O10-C11-N12-N13 -152°; C11-N12-N13-H25 -83°, 1.15
- 4: C1-O2-C3-O4 1°; O2-C3-C5-C6 15°; C3-C5-C6-C7 -111°; O10-C11-N12-N13 -157°; C11-N12-N13-H25 38°, 1.45
- 5: C1-O2-C3-O4 0°; O2-C3-C5-C6 -170°; C3-C5-C6-C7 -117°; O10-C11-N12-N13 155°; C11-N12-N13-H25 -97°, 2.43

### FC(F)[N@]1C[C@H]1c1ccco1

- 1: F1-C2-N4-C5 -85°; C5-C6-C7-C8 69°, 0.00
- 2: F1-C2-N4-C5 155°; C5-C6-C7-C8 72°, 1.32
- 3: F1-C2-N4-C5 156°; C5-C6-C7-C8 -17°, 2.18